**Conformers (computed, gas phase, atoms numbered as in the SMILES, hydrogens last, from a machine-learned potential, ±0.1 kcal/mol)**

**CS[C@@H]1C[C@@H]([N+](=O)[O-])C(=O)O1**

| conformer | shape | ΔE (kcal/mol) |
| --- | --- | --- |
| 1 | C1-S2-C3-C4 175°; C4-C5-N6-O7 45° | 0.00 |
| 2 | C1-S2-C3-C4 -173°; C4-C5-N6-O7 48° | 0.34 |
| 3 | C1-S2-C3-C4 60°; C4-C5-N6-O7 50° | 1.60 |
| 4 | C1-S2-C3-C4 56°; C4-C5-N6-O7 48° | 2.24 |
| 5 | C1-S2-C3-C4 -74°; C4-C5-N6-O7 48° | 3.11 |

18
CS[C@@H]1C[C@@H]([N+](=O)[O-])C(=O)O1 conformer 1, 0.00 kcal/mol
C -0.4144 2.5821 1.7793
S 0.7138 1.2018 1.5235
C -0.4509 0.0153 0.8383
C 0.2943 -1.2483 0.4069
C 0.6796 -0.8965 -1.0145
N 0.7039 -2.0671 -1.9427
O -0.2374 -2.8412 -1.8821
O 1.6542 -2.1521 -2.6990
C -0.4290 0.0611 -1.4592
O -0.7125 0.3731 -2.5707
O -1.0720 0.5150 -0.3581
H -1.1798 2.3198 2.5059
H 0.1814 3.4037 2.1672
H -0.8688 2.8760 0.8379
H -1.2582 -0.1694 1.5410
H 1.1430 -1.4722 1.0467
H -0.3917 -2.0926 0.3896
H 1.6445 -0.4086 -1.1101

18
CS[C@@H]1C[C@@H]([N+](=O)[O-])C(=O)O1 conformer 2, 0.34 kcal/mol
C -1.2419 -1.7324 2.4426
S -0.1378 -0.3171 2.2878
C 0.0464 -0.2954 0.5171
C 1.0966 0.7314 0.0921
C 0.5568 1.2748 -1.2150
N 1.1135 0.5298 -2.3900
O 1.0762 -0.6915 -2.3233
O 1.5570 1.1824 -3.3144
C -0.9455 0.9661 -1.1466
O -1.7904 1.4059 -1.8619
O -1.1794 0.1136 -0.1322
H -2.1862 -1.5311 1.9456
H -1.4168 -1.8784 3.5051
H -0.7768 -2.6249 2.0310
H 0.2771 -1.2929 0.1501
H 1.1330 1.5443 0.8174
H 2.0849 0.2903 0.0040
H 0.7332 2.3250 -1.4094

18
CS[C@@H]1C[C@@H]([N+](=O)[O-])C(=O)O1 conformer 3, 1.60 kcal/mol
C -1.8749 1.8990 -0.9475
S -2.4958 0.4567 -0.0649
C -0.9927 -0.4839 0.1448
C 0.1336 0.1932 0.9277
C 1.3945 -0.3749 0.3072
N 1.8591 -1.5975 1.0381
O 1.0152 -2.4601 1.2392
O 3.0244 -1.6431 1.3807
C 0.9337 -0.8129 -1.0896
O 1.6361 -1.0926 -2.0104
O -0.4119 -0.8168 -1.1368
H -1.2830 2.5519 -0.3114
H -1.3053 1.5881 -1.8196
H -2.7547 2.4436 -1.2801
H -1.2973 -1.4136 0.6205
H 0.0496 0.0069 1.9944
H 0.1209 1.2677 0.7570
H 2.2484 0.2884 0.2507

18
CS[C@@H]1C[C@@H]([N+](=O)[O-])C(=O)O1 conformer 4, 2.24 kcal/mol
C 1.8648 -0.2698 1.5781
S 0.4796 -1.2339 2.2047
C -0.8055 -0.7636 1.0437
C -0.4934 -0.9846 -0.4467
C -0.1530 0.4017 -0.9480
N -0.7326 0.7077 -2.2937
O -1.9115 0.4424 -2.4603
O 0.0135 1.2088 -3.1149
C -0.7931 1.3405 0.0784
O -0.9526 2.5146 -0.0317
O -1.1469 0.6288 1.1672
H 1.6279 0.7924 1.5764
H 2.1755 -0.6006 0.5892
H 2.6853 -0.4375 2.2708
H -1.6779 -1.3288 1.3609
H 0.3046 -1.7057 -0.5917
H -1.3921 -1.3295 -0.9538
H 0.9074 0.6171 -1.0287

**CS[C@@H]1C[C@H]([N+](=O)[O-])C(=O)O1**

| conformer | shape | ΔE (kcal/mol) |
| --- | --- | --- |
| 1 | C1-S2-C3-C4 -174°; C4-C5-N6-O7 135° | 0.00 |
| 2 | C1-S2-C3-C4 60°; C4-C5-N6-O7 135° | 0.27 |
| 3 | C1-S2-C3-C4 -179°; C4-C5-N6-O7 -85° | 1.56 |
| 4 | C1-S2-C3-C4 -72°; C4-C5-N6-O7 135° | 3.63 |
| 5 | C1-S2-C3-C4 -74°; C4-C5-N6-O7 -122° | 3.68 |

18
CS[C@@H]1C[C@H]([N+](=O)[O-])C(=O)O1 conformer 1, 0.00 kcal/mol
C -3.1668 -1.0175 -0.0006
S -2.1713 0.3858 -0.5354
C -0.6667 0.0084 0.3362
C 0.3517 1.1383 0.1945
C 1.6598 0.3835 0.2783
N 2.7675 0.9851 -0.5223
O 3.8548 1.0717 0.0206
O 2.5025 1.3303 -1.6609
C 1.3148 -0.9938 -0.2935
O 2.0698 -1.8047 -0.7261
O -0.0212 -1.1662 -0.2089
H -4.1456 -0.8977 -0.4573
H -2.7217 -1.9478 -0.3412
H -3.2771 -1.0202 1.0813
H -0.8942 -0.2134 1.3795
H 0.2292 1.8969 0.9609
H 0.2684 1.5916 -0.7928
H 2.0461 0.2694 1.2876

18
CS[C@@H]1C[C@H]([N+](=O)[O-])C(=O)O1 conformer 2, 0.27 kcal/mol
C -1.2987 -1.3626 1.8348
S 0.2693 -0.7599 2.4861
C 1.0075 -0.1024 0.9985
C 0.2310 1.0110 0.2931
C 0.6214 0.8129 -1.1548
N -0.4656 1.1393 -2.1264
O -0.1572 1.8004 -3.1009
O -1.5786 0.7069 -1.8740
C 0.9304 -0.6830 -1.2382
O 0.9707 -1.3561 -2.2185
O 1.1768 -1.1413 0.0067
H -1.7456 -1.9453 2.6361
H -1.1235 -2.0129 0.9818
H -1.9748 -0.5546 1.5692
H 2.0005 0.2308 1.3004
H -0.8393 0.8461 0.3889
H 0.4843 1.9891 0.6897
H 1.4912 1.3817 -1.4724

18
CS[C@@H]1C[C@H]([N+](=O)[O-])C(=O)O1 conformer 3, 1.56 kcal/mol
C 0.6997 -2.7600 1.0937
S -0.0483 -1.1704 1.4895
C 0.8478 -0.1612 0.3114
C 0.4356 1.3150 0.4240
C -0.4445 1.5487 -0.7948
N -1.8915 1.5986 -0.4126
O -2.4846 0.5387 -0.3225
O -2.3490 2.7042 -0.1743
C -0.1956 0.3408 -1.6952
O -0.5729 0.2018 -2.8156
O 0.5831 -0.5516 -1.0480
H 1.7767 -2.7245 1.2443
H 0.2676 -3.4881 1.7746
H 0.4686 -3.0401 0.0702
H 1.9158 -0.3081 0.4526
H -0.0777 1.5300 1.3582
H 1.3146 1.9516 0.3659
H -0.2454 2.4745 -1.3213

18
CS[C@@H]1C[C@H]([N+](=O)[O-])C(=O)O1 conformer 4, 3.63 kcal/mol
C 1.2317 -0.9063 2.7065
S 0.8259 -1.8909 1.2529
C 0.8345 -0.5411 0.0592
C -0.3417 0.4329 0.1567
C -0.5206 0.8309 -1.2920
N -1.9270 1.1621 -1.6688
O -2.0960 2.1690 -2.3340
O -2.7956 0.3947 -1.2917
C -0.0714 -0.4176 -2.0525
O -0.3362 -0.7226 -3.1698
O 0.7292 -1.1439 -1.2377
H 2.1707 -0.3747 2.5636
H 0.4361 -0.2079 2.9553
H 1.3498 -1.6083 3.5273
H 1.7945 -0.0242 0.1184
H -0.1378 1.2700 0.8177
H -1.2284 -0.1021 0.4920
H 0.0822 1.6800 -1.6032

**CS[C@@H]1C[C@@H](c2ccccc2)C(=O)O1**

| conformer | shape | ΔE (kcal/mol) |
| --- | --- | --- |
| 1 | C1-S2-C3-C4 175°; C4-C5-C6-C7 74° | 0.00 |
| 2 | C1-S2-C3-C4 176°; C4-C5-C6-C7 -10° | 0.59 |
| 3 | C1-S2-C3-C4 -175°; C4-C5-C6-C7 -178° | 1.43 |
| 4 | C1-S2-C3-C4 -75°; C4-C5-C6-C7 82° | 2.93 |

**CS[C@@H]1C[C@H](c2ccccc2)C(=O)O1**

| conformer | shape | ΔE (kcal/mol) |
| --- | --- | --- |
| 1 | C1-S2-C3-C4 -176°; C4-C5-C6-C7 107° | 0.00 |
| 2 | C1-S2-C3-C4 -175°; C4-C5-C6-C7 5° | 0.63 |
| 3 | C1-S2-C3-C4 58°; C4-C5-C6-C7 99° | 0.83 |
| 4 | C1-S2-C3-C4 -68°; C4-C5-C6-C7 105° | 3.34 |
| 5 | C1-S2-C3-C4 -70°; C4-C5-C6-C7 6° | 3.97 |

**N#C[C@@H]1C[C@@H](C(N)=O)OC1=O**

| conformer | shape | ΔE (kcal/mol) |
| --- | --- | --- |
| 1 | C4-C5-C6-N7 127°; C5-C6-N7-H16 175° | 0.00 |
| 2 | C4-C5-C6-N7 120°; C5-C6-N7-H16 3° | 0.57 |
| 3 | C4-C5-C6-N7 -118°; C5-C6-N7-H16 -178° | 2.54 |

17
N#C[C@@H]1C[C@@H](C(N)=O)OC1=O conformer 1, 0.00 kcal/mol
N -3.6329 -0.5593 -1.4583
C -2.6142 -0.2780 -0.9917
C -1.3073 0.0547 -0.4447
C -0.1294 -0.6675 -1.0961
C 0.8787 -0.6709 0.0483
C 1.7496 0.5839 0.0404
N 1.7953 1.2682 1.2026
O 2.3370 0.9017 -0.9736
O 0.0973 -0.7614 1.2510
C -1.1747 -0.3276 1.0333
O -1.9912 -0.2554 1.8932
H -1.1716 1.1382 -0.4968
H 0.2662 -0.1664 -1.9731
H -0.4133 -1.6859 -1.3515
H 1.5387 -1.5340 0.0225
H 2.4160 2.0542 1.2666
H 1.3559 0.9053 2.0280

17
N#C[C@@H]1C[C@@H](C(N)=O)OC1=O conformer 2, 0.57 kcal/mol
N -2.3071 2.2176 1.8321
C -1.8630 1.1810 1.5780
C -1.2506 -0.1038 1.2382
C 0.2685 0.0061 1.1087
C 0.4205 0.4506 -0.3449
C 1.7511 0.0262 -0.9342
N 1.6901 -0.7822 -2.0098
O 2.7760 0.4145 -0.4105
O -0.6834 -0.1538 -1.0436
C -1.6732 -0.5039 -0.1832
O -2.6764 -1.0422 -0.5248
H -1.5902 -0.8606 1.9400
H 0.7180 -0.9765 1.2436
H 0.7257 0.7039 1.8010
H 0.3366 1.5337 -0.4405
H 0.8079 -1.0400 -2.4108
H 2.5497 -1.0707 -2.4391

17
N#C[C@@H]1C[C@@H](C(N)=O)OC1=O conformer 3, 2.54 kcal/mol
N -2.8713 -2.4304 -1.4769
C -2.2227 -1.5977 -1.0063
C -1.3562 -0.5674 -0.4515
C 0.1284 -0.7682 -0.7561
C 0.7837 -0.1238 0.4699
C 0.9612 1.3756 0.2498
N 2.2379 1.8218 0.2686
O 0.0001 2.0805 0.0168
O -0.1358 -0.3182 1.5434
C -1.3965 -0.5340 1.0795
O -2.3353 -0.6696 1.7936
H -1.6897 0.4145 -0.7869
H 0.4384 -0.3041 -1.6879
H 0.3648 -1.8297 -0.7879
H 1.7148 -0.6095 0.7531
H 2.3942 2.8084 0.1607
H 2.9840 1.2520 0.6180

**N#C[C@@H]1C[C@H](C(N)=O)OC1=O**

| conformer | shape | ΔE (kcal/mol) |
| --- | --- | --- |
| 1 | C4-C5-C6-N7 -114°; C5-C6-N7-H16 -180° | 0.00 |
| 2 | C4-C5-C6-N7 -126°; C5-C6-N7-H16 1° | 0.23 |
| 3 | C4-C5-C6-N7 104°; C5-C6-N7-H16 179° | 5.12 |

17
N#C[C@@H]1C[C@H](C(N)=O)OC1=O conformer 1, 0.00 kcal/mol
N -3.0148 1.0818 2.2677
C -2.2742 0.3984 1.7027
C -1.3014 -0.4404 1.0180
C 0.1385 0.0647 1.0719
C 0.7205 -0.5701 -0.1897
C 1.8830 0.2310 -0.7420
N 1.6874 0.8018 -1.9457
O 2.8917 0.3347 -0.0733
O -0.3712 -0.6350 -1.1237
C -1.5686 -0.5463 -0.4866
O -2.6116 -0.5705 -1.0541
H -1.3707 -1.4552 1.4179
H 0.1560 1.1504 0.9870
H 0.6788 -0.2266 1.9655
H 1.0740 -1.5840 -0.0011
H 2.4359 1.3346 -2.3496
H 0.8467 0.6308 -2.4649

17
N#C[C@@H]1C[C@H](C(N)=O)OC1=O conformer 2, 0.23 kcal/mol
N 2.8413 0.6359 -0.1684
C 1.8028 0.9544 0.2265
C 0.4759 1.3250 0.7195
C -0.2449 0.1705 1.4176
C -0.9949 -0.4889 0.2607
C -0.1921 -1.6270 -0.3656
N -0.0017 -1.5515 -1.6958
O 0.2053 -2.5269 0.3465
O -1.2646 0.5659 -0.6785
C -0.4359 1.6237 -0.4802
O -0.4544 2.6004 -1.1578
H 0.5647 2.2226 1.3260
H 0.4149 -0.5345 1.9123
H -0.9534 0.5743 2.1369
H -1.9529 -0.8987 0.5700
H -0.3516 -0.7774 -2.2278
H 0.5414 -2.2677 -2.1419

17
N#C[C@@H]1C[C@H](C(N)=O)OC1=O conformer 3, 5.12 kcal/mol
N 0.1489 1.6244 2.8767
C -0.1196 1.5752 1.7541
C -0.5551 1.5327 0.3615
C -1.1888 0.2052 -0.0698
C -0.0774 -0.4428 -0.9103
C 0.8303 -1.2808 -0.0166
N 0.6448 -2.6215 -0.0891
O 1.5920 -0.7371 0.7523
O 0.6876 0.6346 -1.4337
C 0.6073 1.7237 -0.6258
O 1.2924 2.6850 -0.7543
H -1.2304 2.3738 0.2102
H -2.0554 0.3986 -0.6967
H -1.4896 -0.4166 0.7684
H -0.4643 -1.0088 -1.7546
H 1.2305 -3.2069 0.4796
H 0.1469 -3.0386 -0.8519